# Hydrogenation of the C=C bond with [H][H] by substituent, calculated (gas phase, 298.15 K, ±3 kJ/mol)

| substituent | molecule | product | reaction enthalpy (kJ/mol) |
| --- | --- | --- | --- |
| H | C1=CC(c2ccccc2)C1 | c1ccc(C2CCC2)cc1 | -135.7 |
| methoxycarbonyl | COC(=O)C1=CC(c2ccccc2)C1 | COC(=O)C1CC(c2ccccc2)C1 | -133.9 |
| hydroxymethyl | OCC1=CC(c2ccccc2)C1 | OCC1CC(c2ccccc2)C1 | -133.2 |
| phenoxy | C1=C(Oc2ccccc2)CC1c1ccccc1 | c1ccc(OC2CC(c3ccccc3)C2)cc1 | -128.9 |
| acetyl | CC(=O)C1=CC(c2ccccc2)C1 | CC(=O)C1CC(c2ccccc2)C1 | -127.4 |
| propynyl | CC#CC1=CC(c2ccccc2)C1 | CC#CC1CC(c2ccccc2)C1 | -119.3 |
| dihydroxyboryl | OB(O)C1=CC(c2ccccc2)C1 | OB(O)C1CC(c2ccccc2)C1 | -118.8 |
| 4-methylphenyl | Cc1ccc(C2=CC(c3ccccc3)C2)cc1 | Cc1ccc(C2CC(c3ccccc3)C2)cc1 | -114.0 |
| dimethylamino | CN(C)C1=CC(c2ccccc2)C1 | CN(C)C1CC(c2ccccc2)C1 | -109.4 |